Conformers (calculated, gas phase, atoms numbered as in the SMILES, hydrogens last, machine-learned potential, ±0.1 kcal/mol)

**NC(=O)c1oc(C=O)cc1/N=N/[C@H]1CCC[C@H]1Cl**

conformer	shape	ΔE (kcal/mol)
1	H19-N1-C2-O3 1°; N1-C2-C4-O5 180°; O5-C6-C7-O8 179°; C9-C10-N11-N12 0°; N11-N12-C13-C14 10°; hydrogen bond N1-H···N11 2.12 Å	0.00
2	H19-N1-C2-O3 1°; N1-C2-C4-O5 180°; O5-C6-C7-O8 -180°; C9-C10-N11-N12 0°; N11-N12-C13-C14 118°; hydrogen bond N1-H···N11 2.13 Å	0.24
3	H19-N1-C2-O3 1°; N1-C2-C4-O5 1°; O5-C6-C7-O8 0°; C9-C10-N11-N12 -3°; N11-N12-C13-C14 118°	2.78
4	H19-N1-C2-O3 -1°; N1-C2-C4-O5 -5°; O5-C6-C7-O8 -180°; C9-C10-N11-N12 -10°; N11-N12-C13-C14 120°	3.51
5	H19-N1-C2-O3 0°; N1-C2-C4-O5 -3°; O5-C6-C7-O8 180°; C9-C10-N11-N12 -6°; N11-N12-C13-C14 118°	3.60

**NC(=O)c1oc(C=O)cc1/N=N/[C@H]1CCC[C@@H]1Cl**

conformer	shape	ΔE (kcal/mol)
1	H19-N1-C2-O3 -179°; N1-C2-C4-O5 -179°; O5-C6-C7-O8 -180°; C9-C10-N11-N12 2°; N11-N12-C13-C14 131°; hydrogen bond N1-H···N11 2.14 Å	0.00
2	H19-N1-C2-O3 2°; N1-C2-C4-O5 6°; O5-C6-C7-O8 0°; C9-C10-N11-N12 14°; N11-N12-C13-C14 -99°	2.36
3	H19-N1-C2-O3 -178°; N1-C2-C4-O5 -3°; O5-C6-C7-O8 0°; C9-C10-N11-N12 -3°; N11-N12-C13-C14 117°	3.39
4	H19-N1-C2-O3 172°; N1-C2-C4-O5 14°; O5-C6-C7-O8 -1°; C9-C10-N11-N12 -138°; N11-N12-C13-C14 97°	3.90

**O=C[C@H](Cl)/C=C\Cl**

conformer	shape	ΔE (kcal/mol)
1	O1-C2-C3-Cl4 130°; C2-C3-C5-C6 -140°	0.00
2	O1-C2-C3-Cl4 -168°; C2-C3-C5-C6 45°	2.33

**Cc1nn[nH]c1O[C@H]1Cc2onnc2N1C(=O)O**

conformer	shape	ΔE (kcal/mol)
1	N5-C6-O7-C8 64°; C6-O7-C8-C9 122°; C14-N15-C16-O17 -176°; N15-C16-O18-H26 179°; hydrogen bond N5-H···O17 1.98 Å	0.00
2	N5-C6-O7-C8 -96°; C6-O7-C8-C9 -93°; C14-N15-C16-O17 176°; N15-C16-O18-H26 178°	2.25
3	N5-C6-O7-C8 66°; C6-O7-C8-C9 123°; C14-N15-C16-O17 178°; N15-C16-O18-H26 2°; hydrogen bond N5-H···O17 1.97 Å; hydrogen bond O18-H···N13 2.16 Å	2.39
4	N5-C6-O7-C8 63°; C6-O7-C8-C9 124°; C14-N15-C16-O17 -172°; N15-C16-O18-H26 1°; hydrogen bond N5-H···O17 1.96 Å; hydrogen bond O18-H···N13 2.16 Å	2.40
5	N5-C6-O7-C8 -149°; C6-O7-C8-C9 69°; C14-N15-C16-O17 -164°; N15-C16-O18-H26 179°	3.93

**CC#CCOC(=O)/C=C/CO**

conformer	shape	ΔE (kcal/mol)
1	C3-C4-O5-C6 -179°; C4-O5-C6-O7 -1°; O5-C6-C8-C9 -179°; C8-C9-C10-O11 4°; C9-C10-O11-H21 65°	0.00
2	C3-C4-O5-C6 -82°; C4-O5-C6-O7 -2°; O5-C6-C8-C9 179°; C8-C9-C10-O11 -3°; C9-C10-O11-H21 -66°	0.16
3	C3-C4-O5-C6 -82°; C4-O5-C6-O7 -3°; O5-C6-C8-C9 -180°; C8-C9-C10-O11 4°; C9-C10-O11-H21 66°	0.20
4	C3-C4-O5-C6 180°; C4-O5-C6-O7 0°; O5-C6-C8-C9 180°; C8-C9-C10-O11 0°; C9-C10-O11-H21 180°	0.20
5	C3-C4-O5-C6 -179°; C4-O5-C6-O7 0°; O5-C6-C8-C9 0°; C8-C9-C10-O11 -3°; C9-C10-O11-H21 -67°	0.50

**CC#CCOC(=O)/C=C\CO**

conformer	shape	ΔE (kcal/mol)
1	C3-C4-O5-C6 180°; C4-O5-C6-O7 0°; O5-C6-C8-C9 -168°; C8-C9-C10-O11 -67°; C9-C10-O11-H21 71°; hydrogen bond O11-H···O7 1.96 Å	0.00
2	C3-C4-O5-C6 178°; C4-O5-C6-O7 0°; O5-C6-C8-C9 -171°; C8-C9-C10-O11 -65°; C9-C10-O11-H21 72°; hydrogen bond O11-H···O7 1.95 Å	0.00
3	C3-C4-O5-C6 79°; C4-O5-C6-O7 2°; O5-C6-C8-C9 -168°; C8-C9-C10-O11 -67°; C9-C10-O11-H21 72°; hydrogen bond O11-H···O7 1.97 Å	0.01
4	C3-C4-O5-C6 80°; C4-O5-C6-O7 2°; O5-C6-C8-C9 -168°; C8-C9-C10-O11 -67°; C9-C10-O11-H21 72°; hydrogen bond O11-H···O7 1.97 Å	0.02
5	C3-C4-O5-C6 -81°; C4-O5-C6-O7 -2°; O5-C6-C8-C9 -170°; C8-C9-C10-O11 -66°; C9-C10-O11-H21 72°; hydrogen bond O11-H···O7 1.95 Å	0.04